Computed isomers (gas phase, 298.15 K)

**C15H22O (±0.3 kcal/mol)**

isomer: ΔH relative to the lowest isomer listed (kcal/mol)
- C=C[C@H](C[C@H](C=C)C(C)(C)C)c1ccco1: 0.0
- C=C[C@@H](C[C@H](C=C)C(C)(C)C)c1ccco1: 0.7

**C9H10N2 (±0.5 kcal/mol)**

- CC(C)c1ccncc1C#N: 0.0
- CC(C)c1cncc(C#N)c1: 1.0
- CC(C)c1cnccc1C#N: 1.6
- C#Cc1cccc(N(C)C)n1: 42.1
- C#Cc1cnccc1N(C)C: 47.2
- C#Cc1ccncc1N(C)C: 49.8

**C10H12O2 (±0.5 kcal/mol)**

- O=C(CCCO)c1ccccc1: 0.0
- Cc1ccc(CO)c2c1CCO2: 3.0
- OCCc1cccc2c1OCC2: 4.5

**C7H11NO (±0.19 kcal/mol)**

- C=CC[C@@H]1C[C@H]1C(N)=O: 0.0
- C=CC[C@@H]1C[C@@H]1C(N)=O: 1.0

**C4H6ClNO (±0.17 kcal/mol)**

- O=CC/C=N/CCl: 0.0
- O=CC/C=N\CCl: 3.0

**C7H16NOP (±0.2 kcal/mol)**

- CN(C)/C=C(\O)CP(C)C: 0.0
- CN(C)/C=C(/O)CP(C)C: 4.2

**C7H15NOS (±0.5 kcal/mol)**

- CC(C)(C)CSCC(N)=O: 0.0
- CSCCCCCC(N)=O: 4.9
- CC(=O)NCSCC(C)C: 5.0
- CSC[C@@H](C)CNC(C)=O: 6.1
- CC(=O)NCCCCCS: 6.3
- CSCCCCNC(C)=O: 8.2
- CSCN(C=O)CC(C)C: 14.4
- CO/C(CC(C)C)=N/CS: 29.5
- CCC/N=C(\CSC)OC: 33.3
- C/N=C(\CC(C)C)[S@@](C)=O: 46.6
- C=C(C)C[C@@H](CN)[S@@](C)=O: 47.3
- C=CCC[C@@H](CN)[S@](C)=O: 51.3

**C5H7FO2S (±0.19 kcal/mol)**

- CS(=O)(=O)/C=C/C=C/F: 0.0
- CS(=O)(=O)/C=C/C=C\F: 0.3
- CS(=O)(=O)/C=C\C=C/F: 1.7
- CS(=O)(=O)/C=C\C=C\F: 2.2